Calculated bond dissociation enthalpies (gas phase, 298.15 K, some bonds left out, machine-learned potential, ±0.5 kcal/mol)

NC(=O)c1coc(O)n1:

bond: radicals formed | bond dissociation enthalpy (kcal/mol)
C-N: amino radical, [NH2] + O=[C]c1coc(O)n1 | 102.8
C-C: N[C]=O + Oc1n[c]co1 | 110.2
C-O: NC(=O)c1co[c]n1 + hydroxyl radical, [OH] | 121.9
N-H: [NH]C(=O)c1coc(O)n1 + hydrogen atom, [H] | 115.2
C-H: NC(=O)c1[c]oc(O)n1 + hydrogen atom, [H] | 123.8
O-H: NC(=O)c1coc([O])n1 + hydrogen atom, [H] | 78.6

NC(=O)c1nc(N)co1:

C-N: amino radical, [NH2] + Nc1coc([C]=O)n1 | 103.1
C-C: N[C]=O + Nc1co[c]n1 | 107.4
C-N: NC(=O)c1n[c]co1 + amino radical, [NH2] | 110.5
N-H: [NH]C(=O)c1nc(N)co1 + hydrogen atom, [H] | 115.5
N-H: [NH]c1coc(C(N)=O)n1 + hydrogen atom, [H] | 88.8
C-H: NC(=O)c1nc(N)[c]o1 + hydrogen atom, [H] | 119.6

NC(=O)c1nc(S)co1:

C-C: N[C]=O + Sc1co[c]n1 | 107.0
C-S: NC(=O)c1n[c]co1 + sulfanyl radical, [SH] | 93.3
S-H: NC(=O)c1nc([S])co1 + hydrogen atom, [H] | 79.5
C-H: NC(=O)c1nc(S)[c]o1 + hydrogen atom, [H] | 122.6

NC(=O)c1ncco1:

C-N: amino radical, [NH2] + O=[C]c1ncco1 | 103.7
C-C: N[C]=O + [c]1ncco1 | 107.5
N-H: [NH]C(=O)c1ncco1 + hydrogen atom, [H] | 115.9
C-H: NC(=O)c1n[c]co1 + hydrogen atom, [H] | 119.5
C-H: NC(=O)c1nc[c]o1 + hydrogen atom, [H] | 121.8